Calculated bond dissociation enthalpy by substituent (isolated molecules, 298.15 K, ±0.03 eV)

substituent: molecule, product, bond dissociation enthalpy (eV)
- cyclopropyl: OCCc1cc(C2CC2)on1, OCCc1[c]c(C2CC2)on1 + [H], 5.224
- silyl: OCCc1cc([SiH3])on1, OCCc1[c]c([SiH3])on1 + [H], 5.244
- tert-butyl: CC(C)(C)c1cc(CCO)no1, CC(C)(C)c1[c]c(CCO)no1 + [H], 5.247
- 4-(trifluoromethyl)phenyl: OCCc1cc(-c2ccc(C(F)(F)F)cc2)on1, OCCc1[c]c(-c2ccc(C(F)(F)F)cc2)on1 + [H], 5.247
- H: OCCc1ccon1, OCCc1[c]con1 + [H], 5.269
- chloromethyl: OCCc1cc(CCl)on1, OCCc1[c]c(CCl)on1 + [H], 5.275
- 2-furyl: OCCc1cc(-c2ccco2)on1, OCCc1[c]c(-c2ccco2)on1 + [H], 5.296
- hydroxy: OCCc1cc(O)on1, OCCc1[c]c(O)on1 + [H], 5.323